## Deprotonation enthalpies, calculated (isolated molecules, 298.15 K, from a machine-learned potential, ±2 kJ/mol)

### Cc1nnc(NC(=O)C2(N)CCC2)s1

ion formed: atom, deprotonation enthalpy (kJ/mol)
Cc1nnc([N-]C(=O)C2(N)CCC2)s1: N, 1399.0

### Cc1nnc(NS(=O)(=O)c2nncs2)s1

Cc1nnc([N-]S(=O)(=O)c2nncs2)s1: N, 1316.5